Geometry, calculated (gas phase, Å, at the energy minimum):

OC1=C[C@H]2C=CC[C@@H]1C2, C8H10O

Rotational constants (GHz): 2.680, 1.727, 1.493

19
OC1=C[C@H]2C=CC[C@@H]1C2
C -1.4534 -0.9155 -0.3589
C -0.6149 1.3641 0.0234
H 1.2001 1.3966 1.2994
H -0.2671 -0.1171 2.4922
H -0.3378 2.3152 -0.4296
C -0.9050 0.3113 -1.0601
C 0.5073 0.0093 -1.5450
C 0.6002 0.7165 0.6966
C -0.9639 -1.2677 0.8347
H 2.9815 -0.4346 -1.2095
H -2.2164 -1.5140 -0.8403
H 0.9568 -1.1391 1.7728
O 2.6682 -0.0311 -0.3964
C 1.3390 0.2217 -0.5197
H -1.3343 -2.1544 1.3341
H 0.7521 -0.4524 -2.4908
H -1.4540 1.5086 0.7031
H -1.5755 0.6636 -1.8410
C 0.1169 -0.4810 1.5351

[SiH3]C1=C[C@H]2C=CC[C@@H]1C2, C8H12Si

Rotational constants (GHz): 2.551, 1.097, 1.008

21
[SiH3]C1=C[C@H]2C=CC[C@@H]1C2
H 1.8540 -1.6192 -0.3838
C -0.2429 -0.9038 1.1499
H 2.0828 1.7886 2.5529
H -0.3573 -2.7499 -0.0485
H -0.0280 1.1364 3.5146
C -1.4858 -1.1268 -0.9439
C -1.4228 0.1048 -1.4602
Si 0.6504 1.5547 2.2722
H -2.3783 -1.7288 -1.0527
C 0.4402 0.2427 0.9897
H 0.9823 -1.3400 -1.9126
C 0.9745 -1.1627 -0.8375
C 0.8944 0.3238 -0.4663
H -0.5072 1.9389 -0.8589
H 0.0762 2.8380 1.8127
H -2.2678 0.5081 -2.0042
C -0.2102 0.9871 -1.3097
H 1.8375 0.8547 -0.5962
H 0.1814 1.2298 -2.3018
H -0.7668 -1.2068 2.0472
C -0.3065 -1.6696 -0.1630

C1=C[C@H](c2ccncc2)OOC1, C9H9NO2

Rotational constants (GHz): 2.292, 0.632, 0.556

21
C1=C[C@H](c2ccncc2)OOC1
C -1.1246 0.5998 1.6193
H 3.0091 -1.9288 0.2965
C 0.8405 0.7569 0.0541
O 1.1576 0.9254 -1.3174
C -1.5611 0.4558 -0.7161
C -2.4892 0.4645 1.8333
N -3.3845 0.3234 0.8523
H 1.6988 -0.4177 1.7366
C 1.6700 -0.3425 0.6587
H -0.4591 0.7168 2.4646
H -1.2390 0.4495 -1.7456
H -2.8852 0.4722 2.8406
C 2.2222 -1.0816 -1.6057
C -2.9073 0.3233 -0.3941
H -3.6415 0.2112 -1.1817
C 2.3618 -1.1691 -0.1194
H 3.0930 -0.6152 -2.0741
O 1.0425 -0.3809 -1.9519
H 1.1624 1.7124 0.4801
H 2.0745 -2.0693 -2.0437
C -0.6408 0.5938 0.3138

C1=CCOOC1, C4H6O2

Rotational constants (GHz): 5.334, 5.162, 2.886

12
C1=CCOOC1
H -1.3773 -0.6660 -1.7968
H -2.1422 0.4794 0.3286
C 1.2206 -0.1464 0.7828
O 0.5519 -0.6821 -1.3402
H 1.5162 -1.1702 1.0280
H 1.8741 0.5432 1.3191
C -0.6851 0.0055 -1.2866
C -0.2168 0.1137 1.1121
H -0.4960 0.2152 2.1518
C -1.1073 0.2353 0.1316
O 1.4870 0.1319 -0.5801
H -0.6252 0.9405 -1.8505

CC(=O)O[C@H]1C=CCOO1, C6H8O4

Rotational constants (GHz): 3.185, 0.819, 0.789

18
CC(=O)O[C@H]1C=CCOO1
H -0.4863 2.1325 2.6888
O 0.8959 0.6779 1.0701
H 1.9058 -3.0961 -2.0025
C 1.2796 -1.2227 -1.2329
H 0.6431 -3.1890 -0.7455
O 2.3228 -0.6465 -1.3727
H -1.3967 1.5952 -1.2293
H -1.7701 0.9154 2.8483
C 0.3348 0.6753 -0.2093
O -0.1216 0.2159 2.0023
H -2.5047 2.3026 0.8737
C 1.0008 -2.6429 -1.6154
H 1.0909 1.1868 -0.8049
C -1.5867 1.7316 0.8746
O 0.1646 -0.6469 -0.7064
C -0.9875 1.3703 -0.2553
C -1.0001 1.3093 2.1844
H 0.2154 -2.6687 -2.3680

CC(C)(C)[C@H]1C=CCOO1, C8H14O2

Rotational constants (GHz): 2.476, 0.983, 0.858

24
CC(C)(C)[C@H]1C=CCOO1
H 0.9096 1.5588 -2.1643
H -0.9077 1.3848 -0.5237
H 1.9985 0.1961 -2.4398
C -0.4812 -0.7937 -2.0442
H -1.9606 -0.9625 0.2865
C 0.4564 -0.2094 -0.9885
C -0.3820 0.5929 0.0236
H 2.1442 1.1636 -0.9672
H 0.5452 -2.0344 0.1918
H -2.1324 -0.6931 2.7180
C 1.2229 -1.3346 -0.2974
C -1.4722 -0.0730 2.1266
H 1.8069 -1.8882 -1.0337
C -1.3590 -0.2330 0.8103
H -1.0905 -0.0157 -2.5069
O 0.5503 1.1986 0.9144
H -1.3502 1.5911 3.4731
H 1.9043 -0.9395 0.4539
H 0.1259 0.6080 3.4082
C -0.7023 1.0081 2.8167
C 1.4386 0.7383 -1.6771
H 0.1079 -1.2684 -2.8291
H -1.1461 -1.5508 -1.6305
O -0.2266 1.9561 1.8796